**Bond dissociation enthalpies of CC(C)c1ccc2c(Cl)c[nH]c2c1, computed (isolated molecules, 298.15 K, ±0.6 kcal/mol)**

bond	radicals formed	bond dissociation enthalpy (kcal/mol)
C-H	CC(C)c1ccc2c(Cl)[c][nH]c2c1 + [H]	120.8
C-H	CC(C)c1c[c]c2c(Cl)c[nH]c2c1 + [H]	113.9
C-H	CC(C)c1[c]c2[nH]cc(Cl)c2cc1 + [H]	113.3
C-H	CC(C)c1[c]cc2c(Cl)c[nH]c2c1 + [H]	112.5
C-Cl	CC(C)c1ccc2[c]c[nH]c2c1 + [Cl]	102.1
C-H	[CH2]C(C)c1ccc2c(Cl)c[nH]c2c1 + [H]	101.5
C-C	C[CH]C + Clc1c[nH]c2c[c]ccc12	101.0
N-H	CC(C)c1ccc2c(c1)[N]C=C2Cl + [H]	88.0
C-H	C[C](C)c1ccc2c(Cl)c[nH]c2c1 + [H]	86.5
C-C	[CH3] + C[CH]c1ccc2c(Cl)c[nH]c2c1	75.7